## Conformers, calculated (isolated molecules, atoms numbered as in the SMILES, hydrogens last, ±0.4 kJ/mol)

### CSc1cc(N)cc(OC(C)=O)c1

| conformer | shape | relative energy (kJ/mol) |
| --- | --- | --- |
| 1 | C1-S2-C3-C4 3°; C4-C5-N6-H18 27°; C7-C8-O9-C10 59°; C8-O9-C10-C11 -179° | 0.0 |
| 2 | C1-S2-C3-C4 -179°; C4-C5-N6-H18 -157°; C7-C8-O9-C10 65°; C8-O9-C10-C11 179° | 0.5 |
| 3 | C1-S2-C3-C4 -123°; C4-C5-N6-H18 -26°; C7-C8-O9-C10 -59°; C8-O9-C10-C11 -180° | 3.9 |
| 4 | C1-S2-C3-C4 78°; C4-C5-N6-H18 156°; C7-C8-O9-C10 -117°; C8-O9-C10-C11 -179° | 5.1 |

### Cc1cc(Br)cc(C(N)=O)c1

| conformer | shape | relative energy (kJ/mol) |
| --- | --- | --- |
| 1 | C6-C7-C8-N9 21°; C7-C8-N9-H17 21° | 0.0 |
| 2 | C6-C7-C8-N9 -159°; C7-C8-N9-H17 22° | 1.3 |

### Cc1cc(CO)cc(C(F)(F)F)c1

| conformer | shape | relative energy (kJ/mol) |
| --- | --- | --- |
| 1 | C3-C4-C5-O6 143°; C4-C5-O6-H20 -59°; C7-C8-C9-F10 -152° | 0.0 |
| 2 | C3-C4-C5-O6 0°; C4-C5-O6-H20 180°; C7-C8-C9-F10 153° | 1.9 |

### Cc1cc(S)cc(CO)c1

| conformer | shape | relative energy (kJ/mol) |
| --- | --- | --- |
| 1 | C3-C4-S5-H15 4°; C6-C7-C8-O9 136°; C7-C8-O9-H19 -57° | 0.0 |
| 2 | C3-C4-S5-H15 -178°; C6-C7-C8-O9 21°; C7-C8-O9-H19 -173° | 3.3 |
| 3 | C3-C4-S5-H15 179°; C6-C7-C8-O9 163°; C7-C8-O9-H19 173° | 4.3 |
| 4 | C3-C4-S5-H15 94°; C6-C7-C8-O9 39°; C7-C8-O9-H19 -170° | 8.3 |

### N#Cc1cc(C2CC2)cc([N+](=O)[O-])c1

| conformer | shape | relative energy (kJ/mol) |
| --- | --- | --- |
| 1 | C4-C5-C6-C7 146°; C9-C10-N11-O12 -180° | 0.0 |
| 2 | C4-C5-C6-C7 55°; C9-C10-N11-O12 180° | 5.5 |

### NC(=O)c1cc(CO)cc(C(F)(F)F)c1

| conformer | shape | relative energy (kJ/mol) |
| --- | --- | --- |
| 1 | H16-N1-C2-O3 161°; N1-C2-C4-C5 161°; C5-C6-C7-O8 145°; C6-C7-O8-H21 -64°; C9-C10-C11-F12 88° | 0.0 |
| 2 | H16-N1-C2-O3 8°; N1-C2-C4-C5 164°; C5-C6-C7-O8 -178°; C6-C7-O8-H21 180°; C9-C10-C11-F12 87° | 1.3 |
| 3 | H16-N1-C2-O3 -159°; N1-C2-C4-C5 21°; C5-C6-C7-O8 -149°; C6-C7-O8-H21 63°; C9-C10-C11-F12 -172° | 3.5 |
| 4 | H16-N1-C2-O3 158°; N1-C2-C4-C5 -22°; C5-C6-C7-O8 174°; C6-C7-O8-H21 177°; C9-C10-C11-F12 85° | 5.0 |